Bonds broken and formed (computed, isolated molecules, 298.15 K, bond dissociation enthalpies in kJ/mol, ±2 kJ/mol)

CC(=O)Oc1cc(C)[nH]n1 + bromine, BrBr → Cc1cc(Br)n[nH]1 + CC(=O)OBr; broken C-O in CC(=O)Oc1cc(C)[nH]n1 434.9, Br-Br in bromine, BrBr 192.5; formed C-Br in Cc1cc(Br)n[nH]1 354.7, O-Br in CC(=O)OBr 177.8; ΔH 627.4 - 532.5 = 94.9 kJ/mol